**Effects of one substituent (calculated, gas phase, 298.15 K, from a machine-learned potential, ±2 kJ/mol)**

**Bond dissociation enthalpy**

substituent: molecule, product, bond dissociation enthalpy (kJ/mol)
4-cyanophenyl: N#Cc1ccc(NC(=O)NBr)cc1, N#Cc1ccc(N[C]=O)cc1 + [NH]Br, 347
H: NC(=O)NBr, N[C]=O + [NH]Br, 345
4-chlorophenyl: O=C(NBr)Nc1ccc(Cl)cc1, O=[C]Nc1ccc(Cl)cc1 + [NH]Br, 345
methoxy: CONC(=O)NBr, CON[C]=O + [NH]Br, 344
vinyl: C=CNC(=O)NBr, C=CN[C]=O + [NH]Br, 349

**Hydrolysis of the C(=O)-N bond with O**

substituent: molecule | product | reaction enthalpy (kJ/mol)
isopropenyl: C=C(C)CC(=O)NC | C=C(C)CC(=O)O + CN | 31
H: N-methylacetamide, CNC(C)=O | CC(=O)O + CN | 24
formyl: CNC(=O)CC=O | CN + O=CCC(=O)O | 38
chloromethyl: CNC(=O)CCCl | CN + O=C(O)CCCl | 30
bromo: CNC(=O)CBr | CN + O=C(O)CBr | 44

**Proton affinity**

substituent: molecule, product, proton affinity (kJ/mol)
acetyl: CC(=O)CNC(=O)c1cccc([N+](=O)[O-])c1, CC(=O)CNC(=[OH+])c1cccc([N+](=O)[O-])c1, 880
fluoro: O=C(NCF)c1cccc([N+](=O)[O-])c1, O=[N+]([O-])c1cccc(C(=[OH+])NCF)c1, 838
methoxycarbonyl: COC(=O)CNC(=O)c1cccc([N+](=O)[O-])c1, COC(=O)CNC(=[OH+])c1cccc([N+](=O)[O-])c1, 888
isopropyl: CC(C)CNC(=O)c1cccc([N+](=O)[O-])c1, CC(C)CNC(=[OH+])c1cccc([N+](=O)[O-])c1, 884
vinyl: C=CCNC(=O)c1cccc([N+](=O)[O-])c1, C=CCNC(=[OH+])c1cccc([N+](=O)[O-])c1, 884